Calculated deprotonation enthalpies (isolated molecules, 298.15 K, ±0.5 kcal/mol):

CC(C)(C)CNC(=O)OCCN

ion formed: atom | deprotonation enthalpy (kcal/mol)
- CC(C)(C)C[N-]C(=O)OCCN: N | 356.2
- CC(C)(C)CNC(=O)OCC[NH-]: N | 391.2

O=C(O)C1CCCC(C(F)(F)F)N1

- O=C([O-])C1CCCC(C(F)(F)F)N1: O | 333.5
- O=C(O)[C-]1CCCC(C(F)(F)F)N1: C | 360.3

OOCC=COc1ccccc1

- [O-]OCC=COc1ccccc1: O | 361.2